Conformers of C[P@@](CCO)n1cnnc1 (computed, gas phase, atoms numbered as in the SMILES, hydrogens last, ±0.004 eV)

{"conformer": "1", "shape": "C1-P2-C3-C4 -93°; P2-C3-C4-O5 59°; C3-C4-O5-H18 -176°; C1-P2-N6-C7 134°", "relative_energy_ev": 0.000}
{"conformer": "2", "shape": "C1-P2-C3-C4 160°; P2-C3-C4-O5 57°; C3-C4-O5-H18 -175°; C1-P2-N6-C7 -48°", "relative_energy_ev": 0.024}
{"conformer": "3", "shape": "C1-P2-C3-C4 178°; P2-C3-C4-O5 65°; C3-C4-O5-H18 -62°; C1-P2-N6-C7 132°", "relative_energy_ev": 0.026}
{"conformer": "4", "shape": "C1-P2-C3-C4 -174°; P2-C3-C4-O5 -53°; C3-C4-O5-H18 -65°; C1-P2-N6-C7 -45°", "relative_energy_ev": 0.038}
{"conformer": "5", "shape": "C1-P2-C3-C4 170°; P2-C3-C4-O5 -180°; C3-C4-O5-H18 -68°; C1-P2-N6-C7 128°", "relative_energy_ev": 0.057}